Conformers (computed, gas phase, atoms numbered as in the SMILES, hydrogens last, ±0.004 eV)

O=C(c1cnc2c(n1)[C@@H]1CCC[C@@H]1N2)[C@@H]1CCCc2ccccc21

conformer: shape, relative energy (eV)
1: O1-C2-C3-C4 -4°; O1-C2-C15-C16 -107°, 0.000
2: O1-C2-C3-C4 -1°; O1-C2-C15-C16 95°, 0.015
3: O1-C2-C3-C4 7°; O1-C2-C15-C16 36°, 0.022
4: O1-C2-C3-C4 2°; O1-C2-C15-C16 40°, 0.030

O=C(c1cnc2c(n1)[C@@H]1CCC[C@@H]1N2)[C@H]1CCCc2ccccc21

1: O1-C2-C3-C4 11°; O1-C2-C15-C16 103°, 0.000
2: O1-C2-C3-C4 10°; O1-C2-C15-C16 105°, 0.001
3: O1-C2-C3-C4 11°; O1-C2-C15-C16 104°, 0.004
4: O1-C2-C3-C4 11°; O1-C2-C15-C16 103°, 0.059
5: O1-C2-C3-C4 0°; O1-C2-C15-C16 -95°, 0.082

O=C(c1cnc2c(n1)[C@@H]1CCC[C@H]1N2)[C@H]1CCCc2ccccc21

1: O1-C2-C3-C4 9°; O1-C2-C15-C16 105°, 0.000
2: O1-C2-C3-C4 2°; O1-C2-C15-C16 -96°, 0.029

O=C(c1cnc2cccnc2c1)c1nnc(Cl)cc1Br

1: O1-C2-C3-C4 -11°; O1-C2-C13-N14 128°, 0.000
2: O1-C2-C3-C4 164°; O1-C2-C13-N14 131°, 0.027

O=C(c1cnc[nH]1)[C@@H]1CCC[C@@H](CCCC2CCCCC2)CC1

1: O1-C2-C3-C4 -179°; O1-C2-C8-C9 31°; C11-C12-C13-C14 -73°; C12-C13-C14-C15 -74°; C13-C14-C15-C16 176°; C15 on C16 equatorial, 0.000
2: O1-C2-C3-C4 178°; O1-C2-C8-C9 100°; C11-C12-C13-C14 -175°; C12-C13-C14-C15 56°; C13-C14-C15-C16 55°; C15 on C16 axial, 0.009
3: O1-C2-C3-C4 178°; O1-C2-C8-C9 97°; C11-C12-C13-C14 -171°; C12-C13-C14-C15 177°; C13-C14-C15-C16 -57°; C15 on C16 axial, 0.029
4: O1-C2-C3-C4 177°; O1-C2-C8-C9 98°; C11-C12-C13-C14 -174°; C12-C13-C14-C15 56°; C13-C14-C15-C16 64°; C15 on C16 equatorial, 0.048
5: O1-C2-C3-C4 178°; O1-C2-C8-C9 -106°; C11-C12-C13-C14 -57°; C12-C13-C14-C15 -56°; C13-C14-C15-C16 -173°; C15 on C16 axial, 0.052

O=C(c1cnc[nH]1)[C@@H]1CCC[C@H](CCCC2CCCCC2)CC1

1: O1-C2-C3-C4 179°; O1-C2-C8-C9 91°; C11-C12-C13-C14 55°; C12-C13-C14-C15 57°; C13-C14-C15-C16 -179°; C15 on C16 equatorial, 0.000
2: O1-C2-C3-C4 -178°; O1-C2-C8-C9 32°; C11-C12-C13-C14 61°; C12-C13-C14-C15 52°; C13-C14-C15-C16 55°; C15 on C16 equatorial, 0.058
3: O1-C2-C3-C4 -177°; O1-C2-C8-C9 39°; C11-C12-C13-C14 76°; C12-C13-C14-C15 93°; C13-C14-C15-C16 -61°; C15 on C16 equatorial, 0.074
4: O1-C2-C3-C4 178°; O1-C2-C8-C9 93°; C11-C12-C13-C14 55°; C12-C13-C14-C15 56°; C13-C14-C15-C16 58°, 0.201
5: O1-C2-C3-C4 -176°; O1-C2-C8-C9 23°; C11-C12-C13-C14 -47°; C12-C13-C14-C15 -64°; C13-C14-C15-C16 -178°; C15 on C16 equatorial, 0.217